## Geometry (calculated, gas phase, Å, at the energy minimum)

28
C10H13N5
C -0.631 2.080 -2.137
C 0.043 0.020 -1.825
C 1.792 -0.823 1.742
H -0.746 -1.206 2.091
C -0.671 -0.331 1.441
N 2.667 0.932 0.839
H 0.951 1.273 -3.297
H 1.649 -1.202 -1.110
H 0.084 -2.532 0.170
N 2.942 -0.287 1.432
H -0.691 3.059 -2.580
N -1.392 1.636 -1.159
N 0.267 1.141 -2.575
H -1.076 -2.527 -1.150
H -2.240 -1.000 0.167
C -0.965 0.340 -0.975
H 0.776 -1.932 -2.458
H -2.501 0.522 2.162
H 0.828 1.910 0.426
C -1.459 0.817 2.048
C 0.666 -1.308 -1.573
C 1.366 1.066 0.824
N 0.755 -0.016 1.385
H -1.060 1.080 3.026
H 1.653 -1.773 2.228
C -1.190 -0.728 0.047
C -0.385 -1.903 -0.587
H -1.432 1.691 1.400
SMILES: C[C@@H]([C@@H]1CCc2[nH]cnc21)n1cnnc1

37
C14H17N5S
H -1.588 0.573 -2.677
C 0.177 -1.932 1.577
C -0.150 -1.626 -1.601
N -1.360 4.958 -2.947
N 0.170 -2.433 3.920
C 0.946 1.138 -1.685
C 1.151 2.649 -1.701
H 0.946 0.759 -2.719
H -0.543 -4.332 4.334
C -0.559 -3.953 2.220
N -0.185 4.591 -2.584
C -0.112 3.294 -2.162
H -0.320 -2.618 -1.190
C 0.581 0.398 1.670
H -2.350 1.071 -1.163
H 2.044 -0.256 3.158
H -1.408 -0.685 -0.140
H 1.251 1.195 1.356
H -0.963 -4.922 1.958
H -0.423 0.823 1.724
C 0.552 -0.779 0.674
S -2.475 3.693 -2.782
H 1.973 2.920 -2.364
N -0.296 0.813 -0.991
C -1.458 1.196 -1.779
C 0.411 -1.601 2.919
H 1.567 -0.969 0.302
N -0.306 -3.109 1.207
H 0.551 0.330 3.882
C -0.325 -3.623 3.547
C 0.960 -0.211 3.031
H 1.774 0.659 -1.164
H 1.401 3.001 -0.699
C -1.304 2.624 -2.199
C -0.387 -0.574 -0.519
H 0.877 -1.579 -1.965
H -0.819 -1.484 -2.450
SMILES: C[C@@H]([C@H]1CCc2nccnc21)N1CCc2nnsc2C1

41
C14H22N4O
H -2.074 1.405 -1.186
H 0.818 0.351 1.107
C -0.016 0.822 -0.801
N -2.214 0.045 4.895
N -2.150 -0.128 3.576
H 0.975 1.168 -1.125
C -1.066 1.695 -1.485
C 0.844 -1.615 -0.622
H 0.566 -1.921 0.386
H -1.506 1.081 6.507
C -1.297 0.394 1.378
H 1.453 -3.409 -4.320
C -0.026 0.942 0.730
C 1.310 -2.345 -4.113
H -0.931 2.749 -1.248
O 2.557 -1.699 -3.890
C 0.487 2.403 2.701
C 0.188 2.377 1.207
H -1.001 1.574 -2.564
C 0.353 -2.172 -2.949
H 0.977 -0.261 -2.904
H 0.184 -3.579 -1.285
H 0.480 3.414 3.106
C -1.313 0.620 2.864
H 1.847 -3.231 -1.706
H 0.892 -1.876 -5.001
N -0.548 1.747 4.798
C -1.424 0.964 5.435
C -0.139 -0.626 -1.262
H -1.162 -0.976 -1.080
C -0.488 1.575 3.486
H -0.709 2.967 1.004
H -1.423 -0.673 1.201
C 0.855 -2.785 -1.612
H 3.038 -2.193 -3.224
H 1.008 2.843 0.658
N 0.106 -0.748 -2.703
H -2.174 0.888 0.951
H 1.829 -1.143 -0.572
H -0.592 -2.644 -3.229
H 1.486 1.999 2.888
SMILES: C[C@@H]([C@H]1CCc2ncnnc2C1)[C@@H]1CC[C@H](CO)N1